Bond dissociation enthalpies of 2-cyanopyridine (N#Cc1ccccn1) (calculated, gas phase, 298.15 K, from a machine-learned potential, ±1.9 kJ/mol)

bond  radicals formed                      bond dissociation enthalpy (kJ/mol)
C-H   N#Cc1ccc[c]n1 + hydrogen atom ([H])  453
C-H   N#Cc1c[c]ccn1 + hydrogen atom ([H])  472
C-H   N#Cc1cc[c]cn1 + hydrogen atom ([H])  477
C-H   N#Cc1[c]cccn1 + hydrogen atom ([H])  479
C-C   [C]#N + [c]1ccccn1                   527